One bond to hydrogen stretched or pressed: calculated positions (Å) and forces (kcal/mol/Å, ±0.2); atoms in the order of the SMILES, hydrogens last

molecule	bond	relaxed length (Å)	length (Å)	force on H, away from its neighbour (kcal/mol/Å)	energy above the relaxed shape (kcal/mol)
COC(=O)C/C(=N\Cc1ccc(C)cc1)OC	C1–H18	1.087	1.001	85.8	3.4
CC(=O)N[C@@](N)(C#N)CC(C)C	C12–H26	1.091	0.960	145.9	8.3

COC(=O)C/C(=N\Cc1ccc(C)cc1)OC:

{"atoms": ["C", "O", "C", "O", "C", "C", "N", "C", "C", "C", "C", "C", "C", "C", "C", "O", "C", "H", "H", "H", "H", "H", "H", "H", "H", "H", "H", "H", "H", "H", "H", "H", "H", "H"],
 "positions": [[-3.036, -0.753, 0.826], [-2.389, -0.941, -0.438], [-1.122, -1.372, -0.345], [-0.568, -1.618, 0.691], [-0.521, -1.525, -1.726], [0.969, -1.689, -1.662], [1.868, -0.799, -1.719], [1.462, 0.597, -1.863], [0.853, 1.164, -0.605], [1.502, 1.015, 0.623], [0.934, 1.509, 1.785], [-0.298, 2.168, 1.765], [-0.926, 2.662, 3.037], [-0.937, 2.324, 0.539], [-0.369, 1.825, -0.632], [1.285, -2.988, -1.513], [2.674, -3.265, -1.342], [-2.537, -0.075, 1.367], [-3.077, -1.692, 1.372], [-4.035, -0.402, 0.592], [-0.805, -0.665, -2.327], [-0.962, -2.412, -2.178], [2.358, 1.159, -2.122], [0.759, 0.728, -2.693], [2.446, 0.49, 0.66], [1.448, 1.377, 2.729], [-0.175, 3.06, 3.717], [-1.655, 3.446, 2.838], [-1.44, 1.852, 3.556], [-1.89, 2.836, 0.494], [-0.893, 1.949, -1.572], [2.741, -4.34, -1.222], [3.238, -2.936, -2.211], [3.054, -2.751, -0.462]],
 "forces": [[-41.5, -55.5, -42.6], [0.7, -0.9, -2.5], [-0.8, 0.7, -0.7], [0.2, -0.3, 0.8], [0.0, 0.4, 0.3], [-0.3, -1.3, 0.3], [0.8, 0.9, -0.1], [-0.8, -0.3, -0.4], [0.5, -0.2, -0.2], [-0.4, 0.2, -0.5], [0.2, 0.1, 0.7], [0.0, -0.1, -0.6], [-0.6, 0.8, -0.3], [-0.1, 0.1, 0.4], [-0.6, 0.2, 0.0], [0.2, 0.1, -0.1], [-0.4, 0.3, 0.3], [43.1, 58.2, 46.0], [-1.1, -1.0, -0.8], [-0.6, -1.2, -0.4], [-0.1, 0.1, 0.1], [-0.1, -0.4, -0.3], [0.3, 0.1, 0.0], [0.3, 0.1, 0.4], [0.4, -0.2, 0.1], [-0.1, 0.0, -0.2], [0.2, 0.1, 0.2], [0.3, -0.4, 0.1], [-0.1, -0.3, 0.3], [0.1, 0.0, 0.0], [0.2, -0.1, -0.1], [-0.1, -0.2, 0.1], [0.3, 0.1, -0.4], [-0.1, -0.2, -0.1]]}

CC(=O)N[C@@](N)(C#N)CC(C)C:

{"atoms": ["C", "C", "O", "N", "C", "N", "C", "N", "C", "C", "C", "C", "H", "H", "H", "H", "H", "H", "H", "H", "H", "H", "H", "H", "H", "H", "H"],
 "positions": [[1.828, 3.538, -0.103], [1.26, 2.238, 0.408], [1.85, 1.549, 1.224], [0.053, 1.883, -0.112], [-0.622, 0.617, 0.244], [-0.808, 0.426, 1.662], [-1.956, 0.739, -0.389], [-2.972, 0.91, -0.913], [0.169, -0.556, -0.364], [-0.226, -1.962, 0.079], [-1.67, -2.32, -0.248], [0.728, -2.956, -0.574], [1.102, 4.137, -0.648], [2.211, 4.104, 0.742], [2.665, 3.31, -0.76], [-0.389, 2.494, -0.776], [-1.328, 1.203, 2.052], [0.11, 0.425, 2.094], [0.096, -0.472, -1.452], [1.211, -0.382, -0.093], [-0.099, -2.019, 1.161], [-1.875, -2.187, -1.312], [-2.379, -1.712, 0.313], [-1.86, -3.364, 0.002], [1.767, -2.728, -0.336], [0.542, -3.85, -0.278], [0.618, -2.936, -1.66]],
 "forces": [[-0.2, 0.0, 0.9], [-0.3, 0.4, -0.5], [0.1, -0.2, 0.0], [0.6, 0.0, 0.5], [0.2, -0.3, -0.3], [0.1, 0.3, -0.1], [-0.2, 0.2, 0.2], [0.2, -0.1, 0.0], [-0.6, 0.6, -0.2], [0.9, 2.3, -0.9], [-0.2, -0.6, 0.3], [27.2, 128.6, -43.6], [-0.2, 0.2, -0.2], [-0.2, -0.2, -0.3], [0.4, -0.1, -0.3], [-0.2, 0.1, -0.1], [0.0, -0.1, 0.2], [-0.3, 0.1, -0.1], [0.1, -0.2, 0.5], [0.1, 0.0, 0.1], [0.1, -0.1, 0.1], [0.0, 0.0, -0.1], [0.4, -0.3, -0.2], [-0.1, 0.4, -0.2], [0.2, 2.2, -0.9], [-28.7, -135.6, 45.6], [0.7, 2.4, -0.6]]}